## Computed enthalpies of homolysis (gas phase, 298.15 K, ±1.8 kJ/mol)

### Cc1cc(N(C)C)no1

| bond | radicals formed | enthalpy of homolysis (kJ/mol) |
| --- | --- | --- |
| C-H | Cc1[c]c(N(C)C)no1 + [H] | 503 |
| C-C | [CH3] + CN(C)c1c[c]on1 | 467 |
| C-N | Cc1c[c]no1 + C[N]C | 427 |
| C-H | [CH2]N(C)c1cc(C)on1 + [H] | 384 |
| C-H | [CH2]c1cc(N(C)C)no1 + [H] | 377 |
| C-N | C[N]c1cc(C)on1 + [CH3] | 312 |

### Cc1ccno1

| bond | radicals formed | enthalpy of homolysis (kJ/mol) |
| --- | --- | --- |
| C-H | Cc1[c]cno1 + [H] | 508 |
| C-H | Cc1c[c]no1 + [H] | 488 |
| C-C | [CH3] + [c]1ccno1 | 471 |
| C-H | [CH2]c1ccno1 + [H] | 377 |

### Clc1cc(Br)on1

| bond | radicals formed | enthalpy of homolysis (kJ/mol) |
| --- | --- | --- |
| C-H | Clc1[c]c(Br)on1 + [H] | 517 |
| C-Cl | [Cl] + Brc1c[c]no1 | 408 |
| C-Br | Clc1c[c]on1 + [Br] | 352 |

### FCc1cc(F)no1

| bond | radicals formed | enthalpy of homolysis (kJ/mol) |
| --- | --- | --- |
| C-F | FCc1c[c]no1 + [F] | 532 |
| C-H | FCc1[c]c(F)no1 + [H] | 518 |
| C-C | [CH2]F + Fc1c[c]on1 | 459 |
| C-F | [F] + [CH2]c1cc(F)no1 | 402 |
| C-H | F[CH]c1cc(F)no1 + [H] | 370 |

### FCc1ccno1

| bond | radicals formed | enthalpy of homolysis (kJ/mol) |
| --- | --- | --- |
| C-H | FCc1[c]cno1 + [H] | 512 |
| C-H | FCc1c[c]no1 + [H] | 489 |
| C-C | [CH2]F + [c]1ccno1 | 459 |
| C-F | [F] + [CH2]c1ccno1 | 403 |
| C-H | F[CH]c1ccno1 + [H] | 369 |